# Conformers (calculated, isolated molecules, atoms numbered as in the SMILES, hydrogens last, ±0.1 kcal/mol)

## N[C@@H](COc1ccccc1)N=O

| conformer | shape | relative energy (kcal/mol) |
| --- | --- | --- |
| 1 | H13-N1-C2-C3 -172°; N1-C2-C3-O4 59°; C2-C3-O4-C5 -180°; C3-O4-C5-C6 -179°; N1-C2-N11-O12 5° | 0.00 |
| 2 | H13-N1-C2-C3 -59°; N1-C2-C3-O4 58°; C2-C3-O4-C5 -112°; C3-O4-C5-C6 -153°; N1-C2-N11-O12 2° | 1.84 |
| 3 | H13-N1-C2-C3 176°; N1-C2-C3-O4 -179°; C2-C3-O4-C5 -180°; C3-O4-C5-C6 2°; N1-C2-N11-O12 112° | 1.93 |
| 4 | H13-N1-C2-C3 -171°; N1-C2-C3-O4 59°; C2-C3-O4-C5 -180°; C3-O4-C5-C6 -106°; N1-C2-N11-O12 5° | 2.15 |
| 5 | H13-N1-C2-C3 -177°; N1-C2-C3-O4 53°; C2-C3-O4-C5 179°; C3-O4-C5-C6 2°; N1-C2-N11-O12 121° | 2.35 |

## NC[C@@H](CB(O)O)N=O

| conformer | shape | relative energy (kcal/mol) |
| --- | --- | --- |
| 1 | H10-N1-C2-C3 70°; N1-C2-C3-C4 52°; C2-C3-C4-B5 -70°; C3-C4-B5-O6 143°; C4-B5-O6-H17 -10° | 0.00 |
| 2 | H10-N1-C2-C3 -57°; N1-C2-C3-C4 -178°; C2-C3-C4-B5 -166°; C3-C4-B5-O6 167°; C4-B5-O6-H17 179°; hydrogen bond O7-H···O9 2.04 Å | 0.16 |
| 3 | H10-N1-C2-C3 -76°; N1-C2-C3-C4 179°; C2-C3-C4-B5 -165°; C3-C4-B5-O6 -14°; C4-B5-O6-H17 -5°; hydrogen bond O6-H···O9 2.02 Å | 0.49 |

## NC[C@@H](CCCO)N=O

| conformer | shape | relative energy (kcal/mol) |
| --- | --- | --- |
| 1 | H10-N1-C2-C3 176°; N1-C2-C3-C4 -48°; C2-C3-C4-C5 -67°; C3-C4-C5-C6 110°; C4-C5-C6-O7 -67°; hydrogen bond O7-H···N1 1.94 Å | 0.00 |
| 2 | H10-N1-C2-C3 -172°; N1-C2-C3-C4 178°; C2-C3-C4-C5 -175°; C3-C4-C5-C6 179°; C4-C5-C6-O7 60° | 2.19 |
| 3 | H10-N1-C2-C3 -63°; N1-C2-C3-C4 -48°; C2-C3-C4-C5 -57°; C3-C4-C5-C6 -176°; C4-C5-C6-O7 63° | 2.25 |
| 4 | H10-N1-C2-C3 -54°; N1-C2-C3-C4 -55°; C2-C3-C4-C5 -178°; C3-C4-C5-C6 57°; C4-C5-C6-O7 54° | 2.52 |
| 5 | H10-N1-C2-C3 168°; N1-C2-C3-C4 -48°; C2-C3-C4-C5 -57°; C3-C4-C5-C6 -56°; C4-C5-C6-O7 -52° | 2.61 |

## NC[C@@H](C[N+](=O)[O-])N=O

| conformer | shape | relative energy (kcal/mol) |
| --- | --- | --- |
| 1 | H10-N1-C2-C3 -57°; N1-C2-C3-C4 -53°; C2-C3-C4-N5 -59°; C3-C4-N5-O6 101°; C2-C3-N8-O9 -115° | 0.00 |
| 2 | H10-N1-C2-C3 -84°; N1-C2-C3-C4 58°; C2-C3-C4-N5 49°; C3-C4-N5-O6 75°; C2-C3-N8-O9 7° | 0.87 |
| 3 | H10-N1-C2-C3 -57°; N1-C2-C3-C4 176°; C2-C3-C4-N5 -177°; C3-C4-N5-O6 -176°; C2-C3-N8-O9 92° | 0.89 |
| 4 | H10-N1-C2-C3 -69°; N1-C2-C3-C4 -49°; C2-C3-C4-N5 -168°; C3-C4-N5-O6 71°; C2-C3-N8-O9 119° | 1.32 |
| 5 | H10-N1-C2-C3 -75°; N1-C2-C3-C4 -56°; C2-C3-C4-N5 -70°; C3-C4-N5-O6 112°; C2-C3-N8-O9 120° | 1.78 |